Binding of pairs of molecules, calculated (isolated molecules, best geometry found, against the relaxed molecules far apart, ±0.1 kcal/mol)

| pair | binding energy (kcal/mol) | closest contact |
| --- | --- | --- |
| OCCO with CC(C)C | 2.5 | H···H 2.23 Å |